Reaction enthalpies from bond strengths, calculated (gas phase, 298.15 K, bond dissociation enthalpies in kJ/mol, machine-learned potential, ±2 kJ/mol):

O=Cc1cnc(Cl)cn1 + ammonia, N -> NC(=O)c1cnc(Cl)cn1 + hydrogen, [H][H]; broken C-H in O=Cc1cnc(Cl)cn1 390.3, N-H in ammonia, N 448.6; formed C-N in NC(=O)c1cnc(Cl)cn1 439.3, H-H in hydrogen, [H][H] 435.4; ΔH 838.9 - 874.7 = -35.8 kJ/mol